## Computed enthalpies of homolysis (isolated molecules, 298.15 K, machine-learned potential, ±1.9 kJ/mol)

### NC1CCCC1C=O

bond: radicals formed; enthalpy of homolysis (kJ/mol)
N-H: [NH]C1CCCC1C=O + [H]; 421
C-H: NC1[CH]CCC1C=O + [H]; 412
C-H: NC1CC[CH]C1C=O + [H]; 404
C-H: NC1C[CH]CC1C=O + [H]; 404
C-H: NC1CCCC1[C]=O + [H]; 374
C-H: N[C]1CCCC1C=O + [H]; 369
C-H: NC1CCC[C]1C=O + [H]; 361
C-N: [NH2] + O=CC1[CH]CCC1; 352
C-C: NC1[CH]CCC1 + [CH]=O; 341

### NC1CCCC1F

C-F: NC1[CH]CCC1 + [F]; 475
N-H: [NH]C1CCCC1F + [H]; 421
C-H: NC1CCC[C]1F + [H]; 413
C-H: NC1[CH]CCC1F + [H]; 411
C-H: NC1CC[CH]C1F + [H]; 409
C-H: NC1C[CH]CC1F + [H]; 406
C-H: N[C]1CCCC1F + [H]; 371
C-N: [NH2] + FC1[CH]CCC1; 353

### NC1CCCC1N

N-H: [NH]C1CCCC1N + [H]; 417
C-H: NC1[CH]CCC1N + [H]; 405
C-H: NC1C[CH]CC1N + [H]; 405
C-H: N[C]1CCCC1N + [H]; 372
C-N: [NH2] + NC1[CH]CCC1; 356

### NC1CCCC1O

O-H: NC1CCCC1[O] + [H]; 442
N-H: [NH]C1CCCC1O + [H]; 420
C-H: NC1CC[CH]C1O + [H]; 412
C-H: NC1[CH]CCC1O + [H]; 407
C-H: NC1C[CH]CC1O + [H]; 405
C-O: NC1[CH]CCC1 + [OH]; 403
C-H: NC1CCC[C]1O + [H]; 391
C-H: N[C]1CCCC1O + [H]; 385
C-N: [NH2] + OC1[CH]CCC1; 363

### NC1CCCC1S

N-H: [NH]C1CCCC1S + [H]; 422
C-H: NC1[CH]CCC1S + [H]; 409
C-H: NC1C[CH]CC1S + [H]; 404
C-H: NC1CC[CH]C1S + [H]; 402
C-H: NC1CCC[C]1S + [H]; 378
C-H: N[C]1CCCC1S + [H]; 372
S-H: NC1CCCC1[S] + [H]; 365
C-N: [NH2] + SC1[CH]CCC1; 354
C-S: NC1[CH]CCC1 + [SH]; 309

### NC1CCCC1[N+](=O)[O-]

N-H: [NH]C1CCCC1[N+](=O)[O-] + [H]; 423
C-H: NC1[CH]CCC1[N+](=O)[O-] + [H]; 408
C-H: NC1C[CH]CC1[N+](=O)[O-] + [H]; 406
C-H: NC1CC[CH]C1[N+](=O)[O-] + [H]; 405
C-H: NC1CCC[C]1[N+](=O)[O-] + [H]; 389
C-H: N[C]1CCCC1[N+](=O)[O-] + [H]; 363
C-N: [NH2] + O=[N+]([O-])C1[CH]CCC1; 352
C-N: NC1[CH]CCC1 + O=[N+][O-]; 257

### NCC1CCCC1C=O

N-H: [NH]CC1CCCC1C=O + [H]; 418
C-H: NCC1C[CH]CC1C=O + [H]; 410
C-H: NCC1[CH]CCC1C=O + [H]; 407
C-H: NCC1CC[CH]C1C=O + [H]; 406
C-H: NC[C]1CCCC1C=O + [H]; 400
C-H: N[CH]C1CCCC1C=O + [H]; 383
C-H: NCC1CCCC1[C]=O + [H]; 374
C-N: [NH2] + [CH2]C1CCCC1C=O; 365
C-H: NCC1CCC[C]1C=O + [H]; 361
C-C: NCC1[CH]CCC1 + [CH]=O; 343
C-C: [CH2]N + O=CC1[CH]CCC1; 336

### NCC1CCCC1CN

N-H: [NH]CC1CCCC1CN + [H]; 418
C-H: NCC1[CH]CCC1CN + [H]; 407
C-H: NCC1C[CH]CC1CN + [H]; 404
C-H: NC[C]1CCCC1CN + [H]; 398
C-H: N[CH]C1CCCC1CN + [H]; 379
C-N: [NH2] + [CH2]C1CCCC1CN; 358
C-C: [CH2]N + NCC1[CH]CCC1; 332